**Reaction thermochemistry (computed, gas phase, 298.15 K, machine-learned potential, ±0.8 kcal/mol)**

reaction: type | heat of reaction (kcal/mol) | ΔG (kcal/mol)
NC(=O)CC(=O)c1cccc(Br)c1 + hydrogen, [H][H] ⇌ NC(=O)CC(O)c1cccc(Br)c1: hydrogenation of the C=O bond | -15.5 | -6.9
NC(=O)CC(=O)c1cccc(Br)c1 + water, O ⇌ ammonia, N + O=C(O)CC(=O)c1cccc(Br)c1: hydrolysis of the C(=O)-N bond | 3.6 | 3.8
NC(=O)CC(=O)c1cccc(Br)c1 + chlorine, ClCl ⇌ NC(=O)CC(=O)c1cc(Br)ccc1Cl + hydrogen chloride, Cl: chlorination of the aromatic ring | -24.8 | -24.1
NC(=O)CC(=O)c1cccc(Br)c1 + methanol, CO ⇌ COC(O)(CC(N)=O)c1cccc(Br)c1: addition of methanol to the carbonyl group | -11.7 | 1.6
NC(=O)CC(=O)c1cccc(Br)c1 + water, O ⇌ NC(=O)CC(O)(O)c1cccc(Br)c1: hydration of the carbonyl group | -7.1 | 4.7
NC(=O)CC(=O)c1cccc(Br)c1 + hydroxylamine, NO ⇌ NC(=O)CC(=NO)c1cccc(Br)c1 + water, O: oxime formation | -11.7 | -9.6
NC(=O)CC(=O)c1cccc(Br)c1 + chlorine, ClCl ⇌ NC(=O)CC(=O)c1cccc(Br)c1Cl + hydrogen chloride, Cl: chlorination of the aromatic ring | -23.3 | -22.4
NC(=O)CC(=O)c1cccc(Br)c1 + nitric acid, O[N+](=O)[O-] ⇌ NC(=O)CC(=O)c1cc(Br)cc([N+](=O)[O-])c1 + water, O: nitration of the aromatic ring with nitric acid | -27.4 | -26.0